Effects of one substituent, computed (isolated molecules, 298.15 K, machine-learned potential, ±0.02 eV)

Addition of hydrogen cyanide to the carbonyl group with C#N:

substituent: molecule, product, reaction enthalpy (eV)
- benzyl: C#CC(O)C(=O)CCc1ccccc1, C#CC(O)C(O)(C#N)CCc1ccccc1, -0.488
- 4-fluorophenyl: C#CC(O)C(=O)Cc1ccc(F)cc1, C#CC(O)C(O)(C#N)Cc1ccc(F)cc1, -0.509
- propynyl: C#CC(O)C(=O)CC#CC, C#CC(O)C(O)(C#N)CC#CC, -0.543
- H: C#CC(O)C(C)=O, C#CC(O)C(C)(O)C#N, -0.529
- nitro: C#CC(O)C(=O)C[N+](=O)[O-], C#CC(O)C(O)(C#N)C[N+](=O)[O-], -0.632

Bond dissociation enthalpy:

substituent: molecule, product, bond dissociation enthalpy (eV)
- ethynyl: C#CCSCCl, C#CC[S] + [CH2]Cl, 3.178
- dimethylamino: CN(C)CSCCl, CN(C)C[S] + [CH2]Cl, 3.087
- carboxy: O=C(O)CSCCl, O=C(O)C[S] + [CH2]Cl, 3.159
- fluoro: FCSCCl, FC[S] + [CH2]Cl, 3.089
- formyl: O=CCSCCl, O=CC[S] + [CH2]Cl, 3.132

- acetyl: C#CCNc1cccc(C(C)=O)c1, C#CC[NH] + CC(=O)c1c[c]ccc1, 4.395
- fluoro: C#CCNc1cccc(F)c1, C#CC[NH] + Fc1c[c]ccc1, 4.394
- carbamoyl: C#CCNc1cccc(C(N)=O)c1, C#CC[NH] + NC(=O)c1c[c]ccc1, 4.404
- methoxycarbonyl: C#CCNc1cccc(C(=O)OC)c1, C#CC[NH] + COC(=O)c1c[c]ccc1, 4.392
- methylsulfonyl: C#CCNc1cccc(S(C)(=O)=O)c1, C#CC[NH] + CS(=O)(=O)c1c[c]ccc1, 4.438